Reaction enthalpies from bond strengths (calculated, isolated molecules, 298.15 K, bond dissociation enthalpies in kcal/mol, machine-learned potential, ±0.5 kcal/mol):

Cc1nc(C(=O)O)co1 + hydrogen ([H][H]) → Cc1ncco1 + formic acid (O=CO)
Broken: C-C in Cc1nc(C(=O)O)co1 112.1, H-H in hydrogen ([H][H]) 104.1
Formed: C-H in Cc1ncco1 119.0, C-H in formic acid (O=CO) 98.4
ΔH = 216.2 - 217.4 = -1.2 kcal/mol